## Bond dissociation enthalpy by substituent (calculated, isolated molecules, 298.15 K, from a machine-learned potential, ±0.6 kcal/mol)

substituent,molecule,product,bond dissociation enthalpy (kcal/mol)
vinyl,C=CCNS(=O)(=O)c1cccc(CN)c1,C=C[CH]NS(=O)(=O)c1cccc(CN)c1 + [H],81.1
acetyl,CC(=O)CNS(=O)(=O)c1cccc(CN)c1,CC(=O)[CH]NS(=O)(=O)c1cccc(CN)c1 + [H],83.2
cyclopropyl,NCc1cccc(S(=O)(=O)NCC2CC2)c1,NCc1cccc(S(=O)(=O)N[CH]C2CC2)c1 + [H],94.2
aminomethyl,NCCNS(=O)(=O)c1cccc(CN)c1,NC[CH]NS(=O)(=O)c1cccc(CN)c1 + [H],94.2
hydroxy,NCc1cccc(S(=O)(=O)NCO)c1,NCc1cccc(S(=O)(=O)N[CH]O)c1 + [H],95.2
tert-butyl,CC(C)(C)CNS(=O)(=O)c1cccc(CN)c1,CC(C)(C)[CH]NS(=O)(=O)c1cccc(CN)c1 + [H],95.6
isopropyl,CC(C)CNS(=O)(=O)c1cccc(CN)c1,CC(C)[CH]NS(=O)(=O)c1cccc(CN)c1 + [H],95.7
acetoxy,CC(=O)OCNS(=O)(=O)c1cccc(CN)c1,CC(=O)O[CH]NS(=O)(=O)c1cccc(CN)c1 + [H],100.3

substituent,molecule,product,bond dissociation enthalpy (kcal/mol)
dimethylphosphino,COC(O)(CCl)CP(C)C,CO[C](CCl)CP(C)C + [OH],95.5
4-(trifluoromethyl)phenyl,COC(O)(CCl)Cc1ccc(C(F)(F)F)cc1,CO[C](CCl)Cc1ccc(C(F)(F)F)cc1 + [OH],96.2
H,COC(C)(O)CCl,CO[C](C)CCl + [OH],96.3
isopropenyl,C=C(C)CC(O)(CCl)OC,C=C(C)C[C](CCl)OC + [OH],96.5
nitro,COC(O)(CCl)C[N+](=O)[O-],CO[C](CCl)C[N+](=O)[O-] + [OH],97.4
methoxymethyl,COCCC(O)(CCl)OC,COCC[C](CCl)OC + [OH],97.7
carbamoyl,COC(O)(CCl)CC(N)=O,CO[C](CCl)CC(N)=O + [OH],99.7

substituent,molecule,product,bond dissociation enthalpy (kcal/mol)
H,CCC(C)OP(=O)(O)O,[CH2]C + C[CH]OP(=O)(O)O,90.0
cyclopropyl,CC(CCC1CC1)OP(=O)(O)O,C[CH]OP(=O)(O)O + [CH2]CC1CC1,90.2
benzyl,CC(CCCc1ccccc1)OP(=O)(O)O,C[CH]OP(=O)(O)O + [CH2]CCc1ccccc1,92.0
fluoro,CC(CCF)OP(=O)(O)O,C[CH]OP(=O)(O)O + [CH2]CF,92.1
methylsulfonyl,CC(CCS(C)(=O)=O)OP(=O)(O)O,C[CH]OP(=O)(O)O + [CH2]CS(C)(=O)=O,93.8
cyano,CC(CCC#N)OP(=O)(O)O,C[CH]OP(=O)(O)O + [CH2]CC#N,95.0
hydroxy,CC(CCO)OP(=O)(O)O,C[CH]OP(=O)(O)O + [CH2]CO,95.1
hydroxymethyl,CC(CCCO)OP(=O)(O)O,C[CH]OP(=O)(O)O + [CH2]CCO,95.3